## Calculated vibrations (isolated molecules, harmonic)

### C=C(c1cc(OC(F)(F)F)n(CCO)c1C)[Si](C)(C)C, C13H20F3NO2Si

Vibrational wavenumbers, cm⁻¹: 16, 23, 35, 44, 57, 62, 72, 81, 126, 134, 157, 164, 173, 174, 182, 190, 196, 209, 216, 223, 242, 268, 286, 302, 332, 348, 367, 390, 441, 482, 491, 507, 549, 572, 621, 635, 641, 656, 676, 678, 700, 703, 706, 731, 760, 763, 775, 777, 819, 839, 862, 865, 880, 886, 918, 953, 958, 1024, 1069, 1073, 1090, 1131, 1155, 1201, 1225, 1231, 1232, 1255, 1277, 1283, 1285, 1292, 1300, 1364, 1391, 1398, 1413, 1420, 1435, 1458, 1461, 1463, 1467, 1469, 1472, 1476, 1480, 1497, 1499, 1512, 1514, 1565, 1618, 1639, 3023, 3027, 3027, 3032, 3037, 3078, 3096, 3106, 3106, 3108, 3110, 3111, 3115, 3118, 3119, 3139, 3142, 3207, 3269, 3813
Zero-point energy: 830.4 kJ/mol
Entropy at 298.15 K (vibrations below 60 cm^-1 counted as 60): 678.0 J/(mol K)
Rotational constants (GHz): 0.439, 0.190, 0.160

### C=C(c1cc(SCC)c(OCC)cc1C#N)[C@@H](OC)c1nnns1, C16H18N4O2S2

Vibrational wavenumbers, cm⁻¹: 11, 27, 37, 40, 57, 65, 85, 89, 90, 101, 112, 118, 135, 137, 163, 180, 186, 201, 216, 226, 241, 264, 272, 285, 318, 327, 369, 396, 405, 415, 440, 465, 471, 532, 543, 565, 590, 596, 637, 666, 679, 702, 717, 726, 744, 749, 751, 770, 809, 825, 834, 873, 906, 915, 932, 956, 959, 1002, 1006, 1010, 1048, 1051, 1082, 1092, 1123, 1128, 1137, 1188, 1190, 1204, 1218, 1248, 1265, 1272, 1280, 1288, 1294, 1309, 1312, 1323, 1336, 1359, 1387, 1417, 1418, 1430, 1458, 1480, 1489, 1494, 1494, 1497, 1503, 1510, 1512, 1514, 1524, 1532, 1594, 1628, 1696, 2273, 3020, 3021, 3046, 3050, 3051, 3053, 3105, 3106, 3117, 3129, 3130, 3132, 3143, 3145, 3164, 3221, 3225, 3239
Zero-point energy: 847.2 kJ/mol
Entropy at 298.15 K (vibrations below 60 cm^-1 counted as 60): 706.1 J/(mol K)
Rotational constants (GHz): 0.239, 0.194, 0.134